Proton affinity by substituent (calculated, gas phase, 298.15 K, ±2 kJ/mol):

substituent	molecule	product	proton affinity (kJ/mol)
trifluoromethyl	CN(C)N1CCN(C(F)(F)F)CC1	CN(C)[NH+]1CCN(C(F)(F)F)CC1	926.4
carboxy	CN(C)N1CCN(C(=O)O)CC1	CN(C)[NH+]1CCN(C(=O)O)CC1	934.2
bromo	CN(C)N1CCN(Br)CC1	CN(C)[NH+]1CCN(Br)CC1	935.3
mercapto	CN(C)N1CCN(S)CC1	CN(C)[NH+]1CCN(S)CC1	942.9
methylsulfonyl	CN(C)N1CCN(S(C)(=O)=O)CC1	CN(C)[NH+]1CCN(S(C)(=O)=O)CC1	944.2
carbamoyl	CN(C)N1CCN(C(N)=O)CC1	CN(C)[NH+]1CCN(C(N)=O)CC1	948.6
vinyl	C=CN1CCN(N(C)C)CC1	C=CN1CC[NH+](N(C)C)CC1	949.4
isopropyl	CC(C)N1CCN(N(C)C)CC1	CC(C)N1CC[NH+](N(C)C)CC1	994.1